Reaction thermochemistry (computed, isolated molecules, 298.15 K, machine-learned potential, ±0.03 eV):

| reaction | type | ΔH (eV) | ΔG (eV) |
| --- | --- | --- | --- |
| O=C1CCC([N+](=O)[O-])CC1[N+](=O)[O-] + 3 [H][H] → NC1CC([N+](=O)[O-])CCC1=O + 2 O | reduction of the nitro group with hydrogen | -4.724 | -4.612 |
| O=C1CCC([N+](=O)[O-])CC1[N+](=O)[O-] + [H][H] → O=[N+]([O-])C1CCC(O)C([N+](=O)[O-])C1 | hydrogenation of the C=O bond | -0.921 | -0.517 |
| CC(=O)OC1COC(S)C1 + ClCl → CC(=O)OC1COC(S)C1Cl + Cl | chlorination of a saturated carbon | -1.154 | -1.147 |
| CC(=O)OC1COC(S)C1 + ClCl → CC(=O)OC1CC(S)OC1Cl + Cl | chlorination of a saturated carbon | -1.375 | -1.354 |
| CCCOC(=O)CC(C)(C)C + C → CC(C)(C)C + CCCOC(C)=O | exchange of groups with methane | 0.079 | 0.001 |
| CCCOC(=O)CC(C)(C)C + O → CC(C)(C)CC(=O)O + CCCO | hydrolysis of the C(=O)-O bond | 0.223 | 0.149 |
| C#CC(C)N + [H][H] → C=CC(C)N | hydrogenation of the C#C bond to C=C | -1.785 | -1.399 |
| C#CC(C)N + ClCl → C#CC(N)CCl + Cl | chlorination of a saturated carbon | -1.198 | -1.173 |
| COC(=O)c1ccc(C#N)[nH]1 + O → COC(=O)c1ccc(C(N)=O)[nH]1 | addition of water to the C≡N bond | -0.942 | -0.462 |
| COC(=O)c1ccc(C#N)[nH]1 + ClCl → COC(=O)c1cc(Cl)c(C#N)[nH]1 + Cl | chlorination of the aromatic ring | -1.101 | -1.085 |
| O=C(CBr)c1cccc(F)c1 + CN → CN=C(CBr)c1cccc(F)c1 + O | imine formation with methylamine | -0.084 | -0.028 |
| O=C(CBr)c1cccc(F)c1 + ClCl → O=C(CBr)c1ccc(Cl)c(F)c1 + Cl | chlorination of the aromatic ring | -1.150 | -1.126 |